**Enthalpies of homolysis (computed, isolated molecules, 298.15 K, machine-learned potential, ±0.4 kcal/mol)**

C=CCC(C#N)CC:

bond: radicals formed; enthalpy of homolysis (kcal/mol)
C-C: [CH2]C=C + CC[CH]C#N; 67.1
C-C: C=CC[CH]C#N + [CH2]C; 82.2
C-H: C=C[CH]C(C#N)CC + [H]; 87.1
C-H: C=CC[C](C#N)CC + [H]; 90.6
C-C: [CH2]C(C#N)CC=C + [CH3]; 91.6
C-H: C=CCC(C#N)[CH]C + [H]; 100.2
C-C: [CH]=C + [CH2]C(C#N)CC; 101.8
C-H: [CH2]CC(C#N)CC=C + [H]; 102.0
C-H: C=[C]CC(C#N)CC + [H]; 108.3
C-H: [CH]=CCC(C#N)CC + [H]; 111.2
C-C: C=CC[CH]CC + [C]#N; 120.5

CB(C)CCC#N:

C-C: [CH2]B(C)C + [CH2]C#N; 76.6
C-H: CB(C)C[CH]C#N + [H]; 91.2
C-H: CB(C)[CH]CC#N + [H]; 94.0
C-H: [CH2]B(C)CCC#N + [H]; 96.3
C-B: C[B]C + [CH2]CC#N; 103.1
C-B: [CH3] + C[B]CCC#N; 104.0
C-C: [CH2]CB(C)C + [C]#N; 118.1